Distorted molecules, calculated positions (Å), displacements from the relaxed shape (Å), forces (eV/Å, ±0.009) and work on the way back, half of force times distance (eV). Atoms in the order of the SMILES, hydrogens last

CC(=N)CC(C)=O

Positions:
C1 -1.999 0.188 -0.105
C2 -0.781 -0.536 -0.466
N3 -0.470 -0.481 -1.726
C4 0.261 -0.970 0.521
C5 1.076 0.131 0.834
C6 2.152 0.623 0.081
O7 0.672 0.932 1.881
H8 -2.761 -0.435 0.528
H9 -2.807 0.758 -0.707
H10 -1.682 0.978 0.683
H11 -1.392 -0.106 -2.357
H12 -0.333 -1.166 1.277
H13 0.679 -1.832 0.022
H14 1.817 0.427 -0.906
H15 2.910 -0.373 0.427
H16 2.774 1.311 0.250

Displacements:
C1 0.098 -0.025 -0.119
C2 0.075 -0.125 0.087
N3 0.097 0.035 0.064
C4 0.106 -0.064 0.066
C5 0.081 -0.155 -0.057
C6 -0.076 0.069 0.005
O7 0.023 -0.056 0.066
H8 -0.073 0.111 -0.001
H9 -0.105 0.091 0.060
H10 0.147 0.013 -0.073
H11 -0.081 0.012 0.005
H12 0.011 0.143 -0.058
H13 -0.099 -0.170 0.040
H14 -0.162 -0.092 0.079
H15 -0.044 -0.134 0.166
H16 0.117 -0.204 -0.095

Forces:
C1 -3.799 1.356 4.920
C2 -0.568 2.256 -4.690
N3 -2.185 -0.049 -1.566
C4 -0.374 -1.213 -4.302
C5 -2.065 7.810 7.988
C6 -0.500 -9.711 -1.514
O7 1.456 -4.115 -4.358
H8 1.568 0.559 -0.700
H9 2.301 -1.142 -0.429
H10 -0.418 -1.105 -1.043
H11 3.201 -1.136 2.341
H12 -2.028 -1.621 4.395
H13 0.639 -0.188 0.366
H14 0.721 0.056 -1.541
H15 -1.458 2.077 -1.630
H16 3.509 6.164 1.761

Work:
C1 0.496
C2 0.366
N3 0.157
C4 0.123
C5 0.917
C6 0.320
O7 0.012
H8 0.026
H9 0.186
H10 0.000
H11 0.131
H12 0.255
H13 0.008
H14 0.122
H15 0.242
H16 0.507

Sum of the work: 3.866 eV. Energy above the relaxed shape: 4.266 eV

CN(/C=C\Cl)Cc1ccc(C#N)cc1

Positions:
C1 -0.620 0.601 -2.352
N2 -0.760 -0.511 -1.530
C3 -1.281 -1.689 -2.323
C4 -1.724 -2.711 -1.733
Cl5 -1.702 -3.206 0.033
C6 0.472 -0.874 -0.857
C7 0.562 0.021 0.332
C8 1.793 0.379 0.676
C9 2.099 1.403 1.905
C10 0.836 1.691 2.583
C11 0.989 2.414 3.734
N12 0.998 3.103 4.818
C13 -0.488 1.060 2.447
C14 -0.464 0.420 1.002
H15 -0.265 1.509 -1.681
H16 0.074 0.471 -3.298
H17 -1.506 0.835 -2.878
H18 -1.545 -1.399 -3.231
H19 -2.132 -3.697 -2.260
H20 1.337 -0.815 -1.398
H21 0.633 -1.824 -0.428
H22 2.724 0.329 0.253
H23 2.981 1.683 2.306
H24 -1.280 1.313 2.938
H25 -1.486 0.086 0.793

Displacements:
C1 0.030 0.005 0.044
N2 -0.025 0.093 0.054
C3 0.059 -0.004 -0.106
C4 0.004 0.133 -0.061
Cl5 -0.113 0.014 0.026
C6 -0.014 -0.021 -0.026
C7 -0.044 -0.012 -0.051
C8 -0.059 -0.132 -0.106
C9 0.115 0.119 -0.022
C10 -0.016 0.099 -0.099
C11 0.012 0.015 -0.127
N12 -0.076 0.049 0.006
C13 -0.085 -0.063 0.160
C14 0.056 0.072 -0.142
H15 0.100 0.075 0.082
H16 -0.017 -0.030 -0.099
H17 0.115 0.017 -0.046
H18 0.020 0.157 0.039
H19 0.049 -0.078 0.005
H20 -0.026 -0.111 0.077
H21 0.139 0.068 0.085
H22 -0.005 0.051 0.061
H23 0.030 0.027 0.072
H24 -0.007 -0.054 0.060
H25 0.000 0.103 -0.035

Forces:
C1 2.783 2.881 -1.213
N2 -0.568 -4.755 -1.059
C3 2.281 5.300 4.155
C4 -2.591 -8.087 1.876
Cl5 0.308 1.099 -1.636
C6 -1.838 1.377 1.714
C7 3.198 -1.263 -2.860
C8 3.706 5.726 6.378
C9 -8.392 -4.487 -4.076
C10 0.287 -2.271 -0.174
C11 0.035 6.751 10.146
N12 0.079 -4.872 -7.664
C13 9.074 -1.321 -9.405
C14 -7.280 1.731 7.945
H15 -0.684 -1.658 -1.703
H16 -0.313 0.144 1.893
H17 -1.439 0.477 0.163
H18 -0.778 0.416 -4.229
H19 0.816 2.724 0.844
H20 2.180 0.915 -2.177
H21 -1.331 -1.710 0.131
H22 1.657 -1.366 -2.008
H23 2.804 0.944 0.742
H24 -4.559 1.336 2.866
H25 0.567 -0.032 -0.647

Work:
C1 -0.022
N2 0.243
C3 0.164
C4 0.600
Cl5 0.031
C6 0.024
C7 -0.010
C8 0.825
C9 0.705
C10 0.106
C11 0.593
N12 0.145
C13 1.096
C14 0.706
H15 0.166
H16 0.093
H17 0.082
H18 0.058
H19 0.084
H20 0.163
H21 0.145
H22 0.100
H23 -0.082
H24 -0.066
H25 -0.010

Sum of the work: 5.940 eV. Energy above the relaxed shape: 6.336 eV